Reaction thermochemistry (computed, isolated molecules, 298.15 K, from a machine-learned potential, ±2 kJ/mol)

| reaction | type | heat of reaction (kJ/mol) | ΔG (kJ/mol) |
| --- | --- | --- | --- |
| CC(Cl)[N+](=O)[O-] + chlorine (ClCl) ⇌ CC(Cl)(Cl)[N+](=O)[O-] + hydrogen chloride (Cl) | chlorination of a saturated carbon | -94 | -90 |
| CC(Cl)[N+](=O)[O-] + 3 hydrogen ([H][H]) ⇌ CC(N)Cl + 2 water (O) | reduction of the nitro group with hydrogen | -476 | -461 |
| CC(Cl)[N+](=O)[O-] + chlorine (ClCl) ⇌ O=[N+]([O-])C(Cl)CCl + hydrogen chloride (Cl) | chlorination of a saturated carbon | -104 | -102 |
| CC(Cl)[N+](=O)[O-] ⇌ C=C[N+](=O)[O-] + hydrogen chloride (Cl) | loss of hydrogen chloride | 58 | 14 |
| CC(Cl)c1ccco1 + nitric acid (O[N+](=O)[O-]) ⇌ CC(Cl)c1occc1[N+](=O)[O-] + water (O) | nitration of the aromatic ring with nitric acid | -112 | -106 |
| CC(Cl)c1ccco1 + chlorine (ClCl) ⇌ CC(Cl)(Cl)c1ccco1 + hydrogen chloride (Cl) | chlorination of a saturated carbon | -108 | -104 |
| CC(Cl)c1ccco1 + chlorine (ClCl) ⇌ CC(Cl)c1cc(Cl)co1 + hydrogen chloride (Cl) | chlorination of the aromatic ring | -108 | -106 |
| CC(Cl)c1ccco1 ⇌ 2-vinylfuran (C=Cc1ccco1) + hydrogen chloride (Cl) | loss of hydrogen chloride | 51 | 8 |